Spider cut from magnesium oxide, Mg28O28, heated, 1.5 ps at each temperature, calculated:

temperature (K): 300, 700, 1100, 1600, 2200
bonds left from before heating: 100%, 94%, 82%, 78%, 75%
pieces: 1, 1, 1, 1, 1
outcome: bends but holds, bends but holds, rearranges, rearranges, rearranges